**Calculated conformers (gas phase, atoms numbered as in the SMILES, hydrogens last, ±0.4 kJ/mol)**

CCn1ncc(OCNCNS(=O)(=O)c2cccnc2NN)c1Br

conformer	shape	energy above the lowest (kJ/mol)
1	C1-C2-N3-N4 -96°; C5-C6-O7-C8 23°; C6-O7-C8-N9 75°; O7-C8-N9-C10 57°; C8-N9-C10-N11 -75°; hydrogen bond N21-H···O13 1.98 Å	0.00
2	C1-C2-N3-N4 -6°; C5-C6-O7-C8 2°; C6-O7-C8-N9 178°; O7-C8-N9-C10 -64°; C8-N9-C10-N11 -170°; hydrogen bond N21-H···O13 2.02 Å	24.05
3	C1-C2-N3-N4 89°; C5-C6-O7-C8 70°; C6-O7-C8-N9 152°; O7-C8-N9-C10 -62°; C8-N9-C10-N11 -168°; hydrogen bond N21-H···O13 1.97 Å	27.23
4	C1-C2-N3-N4 -93°; C5-C6-O7-C8 -20°; C6-O7-C8-N9 -171°; O7-C8-N9-C10 75°; C8-N9-C10-N11 -68°; hydrogen bond N21-H···O13 2.09 Å	27.46
5	C1-C2-N3-N4 89°; C5-C6-O7-C8 -25°; C6-O7-C8-N9 73°; O7-C8-N9-C10 67°; C8-N9-C10-N11 58°; hydrogen bond N21-H···O13 1.99 Å	28.23

O=C(N[C@@H]1CCC[C@H]2CNCC[C@@H]21)c1ccns1

conformer	shape	energy above the lowest (kJ/mol)
1	O1-C2-N3-C4 -1°; C2-N3-C4-C5 -88°; O1-C2-C14-C15 17°; N3 on C4 axial; C9 on C8 equatorial; C12 on C13 equatorial; C7 on C8 equatorial; C4 on C13 equatorial	0.00
2	O1-C2-N3-C4 -3°; C2-N3-C4-C5 -84°; O1-C2-C14-C15 -172°; N3 on C4 axial; C9 on C8 equatorial; C12 on C13 equatorial; C7 on C8 equatorial; C4 on C13 equatorial	0.85
3	O1-C2-N3-C4 -151°; C2-N3-C4-C5 -142°; O1-C2-C14-C15 41°; N3 on C4 axial; C9 on C8 equatorial; C12 on C13 equatorial; C7 on C8 equatorial; C4 on C13 equatorial	16.17
4	O1-C2-N3-C4 157°; C2-N3-C4-C5 -97°; O1-C2-C14-C15 -30°; N3 on C4 axial; C9 on C8 equatorial; C12 on C13 equatorial; C7 on C8 equatorial; C4 on C13 equatorial	18.28
5	O1-C2-N3-C4 152°; C2-N3-C4-C5 -70°; O1-C2-C14-C15 138°; N3 on C4 axial; C9 on C8 equatorial; C12 on C13 equatorial; C7 on C8 equatorial; C4 on C13 equatorial	18.89

CC(C)C1C[C@@H]2CC[C@H]2C1

conformer	shape	energy above the lowest (kJ/mol)
1	C1-C2-C4-C5 -52°	0.00
2	C1-C2-C4-C5 64°	1.05

CC(C)[C@H]1C[C@H]2CC[C@H]2C1

conformer	shape	energy above the lowest (kJ/mol)
1	C1-C2-C4-C5 -178°	0.00
2	C1-C2-C4-C5 61°	5.07

CC(=O)NCC(=S)CF

conformer	shape	energy above the lowest (kJ/mol)
1	C1-C2-N4-C5 177°; C2-N4-C5-C6 -172°; N4-C5-C6-S7 -1°; C5-C6-C8-F9 1°	0.00
2	C1-C2-N4-C5 168°; C2-N4-C5-C6 -80°; N4-C5-C6-S7 -6°; C5-C6-C8-F9 23°	0.97
3	C1-C2-N4-C5 -178°; C2-N4-C5-C6 65°; N4-C5-C6-S7 -146°; C5-C6-C8-F9 40°	7.07
4	C1-C2-N4-C5 172°; C2-N4-C5-C6 -86°; N4-C5-C6-S7 -150°; C5-C6-C8-F9 -69°	10.99

17
CC(=O)NCC(=S)CF conformer 1, 0.00 kJ/mol
C 0.222 -1.270 -2.864
C -0.541 -0.709 -1.690
O -1.746 -0.534 -1.715
N 0.204 -0.397 -0.598
C -0.412 0.200 0.549
C 0.581 0.651 1.571
S 2.189 0.489 1.452
C -0.003 1.304 2.797
F -1.383 1.344 2.744
H 0.191 -0.542 -3.672
H -0.283 -2.169 -3.206
H 1.258 -1.498 -2.628
H 1.204 -0.505 -0.594
H -1.109 -0.491 1.035
H -1.029 1.055 0.259
H 0.290 0.747 3.685
H 0.367 2.325 2.876

17
CC(=O)NCC(=S)CF conformer 2, 0.97 kJ/mol
C 0.095 1.281 2.680
C 0.520 0.412 1.527
O 1.674 0.341 1.149
N -0.481 -0.309 0.933
C -0.222 -0.961 -0.317
C -0.297 -0.060 -1.528
S -0.762 1.487 -1.500
C 0.162 -0.688 -2.816
F 0.081 -2.070 -2.752
H 0.826 1.188 3.477
H 0.090 2.316 2.341
H -0.894 1.027 3.056
H -1.424 -0.022 1.123
H 0.780 -1.390 -0.279
H -0.915 -1.790 -0.462
H 1.207 -0.421 -2.981
H -0.441 -0.342 -3.651

17
CC(=O)NCC(=S)CF conformer 3, 7.07 kJ/mol
C -1.263 -1.158 1.929
C -0.075 -0.827 1.063
O 0.662 -1.683 0.605
N 0.142 0.494 0.823
C 1.235 0.904 -0.029
C 1.098 0.464 -1.470
S 2.370 0.063 -2.379
C -0.298 0.417 -2.022
F -1.029 1.513 -1.570
H -1.912 -1.839 1.385
H -0.904 -1.678 2.814
H -1.828 -0.280 2.233
H -0.574 1.158 1.051
H 1.281 1.993 -0.011
H 2.175 0.513 0.354
H -0.796 -0.488 -1.669
H -0.284 0.437 -3.107

17
CC(=O)NCC(=S)CF conformer 4, 10.99 kJ/mol
C -0.366 -0.241 -2.510
C 0.326 -0.541 -1.207
O 0.509 -1.678 -0.808
N 0.725 0.549 -0.492
C 1.242 0.409 0.848
C 0.202 0.389 1.949
S 0.534 0.945 3.431
C -1.121 -0.270 1.643
F -1.826 0.501 0.721
H -0.052 -0.971 -3.250
H -1.439 -0.349 -2.356
H -0.162 0.764 -2.872
H 0.378 1.447 -0.777
H 1.757 -0.553 0.886
H 1.966 1.193 1.054
H -1.720 -0.343 2.545
H -0.953 -1.251 1.196

C=C[C@@H](O)/C=C/C(=O)S(C)(=O)=O

conformer	shape	energy above the lowest (kJ/mol)
1	C1-C2-C3-O4 121°; C2-C3-O4-H17 -52°; C2-C3-C5-C6 -119°; C5-C6-C7-O8 179°; C6-C7-S9-C10 179°	0.00
2	C1-C2-C3-O4 123°; C2-C3-O4-H17 -52°; C2-C3-C5-C6 -117°; C5-C6-C7-O8 1°; C6-C7-S9-C10 -180°	2.94
3	C1-C2-C3-O4 7°; C2-C3-O4-H17 52°; C2-C3-C5-C6 -131°; C5-C6-C7-O8 179°; C6-C7-S9-C10 180°	3.50
4	C1-C2-C3-O4 -8°; C2-C3-O4-H17 -58°; C2-C3-C5-C6 -122°; C5-C6-C7-O8 2°; C6-C7-S9-C10 -180°	5.94